**Enthalpies of homolysis of CSC(N)C(=O)NC[N+](=O)[O-] (calculated, gas phase, 298.15 K, ±0.5 kcal/mol)**

bond: radicals formed; enthalpy of homolysis (kcal/mol)
- C-S: [CH3] + NC([S])C(=O)NC[N+](=O)[O-]; 75.7
- C-S: C[S] + N[CH]C(=O)NC[N+](=O)[O-]; 55.5
- C-N: CS[CH]C(=O)NC[N+](=O)[O-] + [NH2]; 75.6
- C-C: CS[CH]N + O=[C]NC[N+](=O)[O-]; 82.0
- C-N: CSC(N)[C]=O + [NH]C[N+](=O)[O-]; 98.2
- C-N: CSC(N)C([NH])=O + [CH2][N+](=O)[O-]; 97.2
- C-H: [CH2]SC(N)C(=O)NC[N+](=O)[O-] + [H]; 95.6
- C-H: CS[C](N)C(=O)NC[N+](=O)[O-] + [H]; 77.4
- N-H: CSC([NH])C(=O)NC[N+](=O)[O-] + [H]; 101.1
- N-H: CSC(N)C(=O)[N]C[N+](=O)[O-] + [H]; 110.7
- C-H: CSC(N)C(=O)N[CH][N+](=O)[O-] + [H]; 90.0
- C-N: [CH2]NC(=O)C(N)SC + O=[N+][O-]; 55.4